**Calculated geometry (isolated molecules, Å, at the energy minimum)**

21
C7H12O2
O 0.120 0.467 2.706
H 1.662 -0.920 1.063
H 1.479 -0.527 -2.048
C 0.740 0.849 1.747
H -1.661 -1.657 -0.375
C 1.237 -0.017 0.625
H -2.534 0.539 -0.288
O 1.052 2.149 1.564
C -1.815 1.165 -0.797
C -0.531 0.827 -0.900
H -1.360 -0.872 1.185
H 2.016 0.517 0.083
H 0.023 -1.511 -2.227
H 0.662 2.625 2.309
H 0.147 1.503 -1.413
H -2.179 2.088 -1.224
H -0.377 -2.242 0.685
H 1.320 -2.041 -1.148
C 0.111 -0.423 -0.358
C -0.888 -1.348 0.328
C 0.776 -1.171 -1.517

Structure: C=CC(C)(C)CC(=O)O

22
C7H13NO
H -0.800 -2.134 -0.292
N 0.078 0.689 2.402
H 1.989 0.233 0.517
C 0.172 -0.234 -0.571
H 0.198 -0.448 -2.730
O 0.629 -1.482 2.682
H -1.427 2.893 -0.684
H -1.756 -0.974 -1.222
C -0.130 1.239 -0.668
H -1.617 -0.812 0.533
H 1.612 -1.489 0.438
C -1.324 1.824 -0.567
C -1.078 -1.084 -0.375
H -2.225 1.258 -0.377
H -0.161 1.404 1.738
H 0.737 1.864 -0.866
H -0.412 0.670 3.279
C 1.179 -0.499 0.571
C 0.856 -0.640 -1.882
H 1.101 -1.702 -1.866
H 1.780 -0.079 -2.033
C 0.599 -0.495 1.972

Structure: C=CC(C)(C)CC(N)=O

25
C9H16
H -2.193 0.101 -0.434
C -1.322 0.531 -0.930
H -0.763 -0.580 1.548
H -0.923 -0.215 -1.616
H 1.676 -3.352 0.761
C -0.888 2.030 1.012
H 0.414 -2.800 1.952
C -0.287 0.950 0.106
H 0.837 0.115 1.735
H -1.656 1.392 -1.511
H 0.022 -3.041 -1.115
H 1.728 1.812 0.184
C 0.118 -0.243 0.992
H -1.161 2.911 0.431
C 0.704 -1.414 0.250
H -1.226 -2.489 0.090
H 1.515 -1.170 -0.425
C -0.180 -2.553 -0.173
H 0.465 1.426 -2.580
H 2.121 2.126 -2.167
C 1.190 1.697 -1.825
H -0.174 2.335 1.779
C 0.958 1.519 -0.525
H -1.782 1.654 1.512
C 0.806 -2.740 0.947

Structure: C=CC(C)(C)CC1CC1

23
C7H15N
H -1.385 -1.416 1.234
C 0.357 -0.394 0.485
H -1.140 3.179 -1.023
C 1.517 -1.467 -1.507
C 1.395 -0.497 -0.602
H -1.055 1.063 1.204
H -1.951 0.375 -1.017
H 0.834 -2.304 -1.548
H -1.138 -1.644 -0.499
C 1.089 -0.396 1.833
H 2.116 0.317 -0.614
H -0.119 -2.500 0.657
H 0.355 1.759 0.423
H 1.630 -1.332 1.974
C -0.630 -1.557 0.460
H 1.805 0.424 1.888
H 0.377 -0.281 2.651
H 2.314 -1.446 -2.236
C -1.176 1.138 -0.940
C -0.381 0.950 0.348
N -1.829 2.439 -1.072
H -0.521 1.001 -1.800
H -2.463 2.589 -0.298

Structure: C=CC(C)(C)CCN